Reaction energies (computed, gas phase, 298.15 K, ±0.03 eV)

reaction	reaction enthalpy (eV)
CC(=O)Oc1cnc(C2CC2)cn1 + ClCl = O=C(CCl)Oc1cnc(C2CC2)cn1 + Cl	-0.970
CC(=O)Oc1cnc(C=O)cn1 + O = CC(=O)O + O=Cc1cnc(O)cn1	-0.351
CC(=O)Oc1cnc(Cl)cn1 + O = CC(=O)O + Oc1cnc(Cl)cn1	-0.304